Bonds broken and formed (calculated, isolated molecules, 298.15 K, bond dissociation enthalpies in kcal/mol, from a machine-learned potential, ±0.5 kcal/mol):

CC(=O)CC#CCS(C)(=O)=O + C -> CS(C)(=O)=O + CC#CCC(C)=O
Broken: S-C in CC(=O)CC#CCS(C)(=O)=O 60.1, C-H in C 104.7
Formed: S-C in CS(C)(=O)=O 72.3, C-H in CC#CCC(C)=O 91.0
ΔH = 164.8 - 163.3 = 1.5 kcal/mol

CC(=O)CC#CF + F -> CC(=O)F + CC#CF
Broken: C-C in CC(=O)CC#CF 72.4, F-H in F 136.3
Formed: C-F in CC(=O)F 121.7, C-H in CC#CF 92.6
ΔH = 208.7 - 214.3 = -5.6 kcal/mol

CC(=O)CCC#CCC(=O)O + CCl -> C + O=C(O)CC#CCCC(=O)CCl
Broken: H-C in CC(=O)CCC#CCC(=O)O 96.1, C-Cl in CCl 83.6
Formed: H-C in C 104.7, C-Cl in O=C(O)CC#CCCC(=O)CCl 76.1
ΔH = 179.7 - 180.8 = -1.1 kcal/mol

CC(=O)NC#CCC(N)=O + OO -> NC(=O)CO + CC(=O)NC#CO
Broken: C-C in CC(=O)NC#CCC(N)=O 111.5, O-O in OO 50.1
Formed: C-O in NC(=O)CO 92.2, C-O in CC(=O)NC#CO 108.8
ΔH = 161.6 - 201.0 = -39.4 kcal/mol